# Proton affinities of O=C1NC(=O)C(Br)N1, computed (gas phase, 298.15 K, from a machine-learned potential, ±1.9 kJ/mol)

ion formed,atom,proton affinity (kJ/mol)
O=C1NC(=[OH+])NC1Br,O,800.5
O=C1NC(=[OH+])C(Br)N1,O,792.6